# Electron affinities of radicals, computed (gas phase, 298.15 K, machine-learned potential, ±1.9 kJ/mol)

radical,anion,electron affinity (kJ/mol)
COCC1=N[N]CC1,COCC1=N[N-]CC1,133